## Bond lengths and angles of FC(F)(F)O[C@H]1CC[C@@H](Cl)OC1, calculated (gas phase, atoms numbered as in the SMILES, hydrogens last)

bond: length (Å)
F1-C2: 1.341
C2-F3: 1.339
C2-F4: 1.319
C2-O5: 1.336
O5-C6: 1.443
C6-C7: 1.512
C7-C8: 1.524
C8-C9: 1.517
C9-Cl10: 1.820
C9-O11: 1.384
O11-C12: 1.424
C12-C6: 1.519
C6-H13: 1.091
C7-H14: 1.089
C7-H15: 1.091
C8-H16: 1.088
C8-H17: 1.093
C9-H18: 1.084
C12-H19: 1.085
C12-H20: 1.092

angle: value (degrees)
F1-C2-F3: 106.3
F1-C2-F4: 108.4
F1-C2-O5: 112.7
F3-C2-F4: 108.3
F3-C2-O5: 112.5
F4-C2-O5: 108.6
C2-O5-C6: 115.5
O5-C6-C7: 108.2
O5-C6-C12: 108.2
C7-C6-C12: 110.4
C6-C7-C8: 108.8
C7-C8-C9: 111.2
C8-C9-Cl10: 109.4
C8-C9-O11: 112.9